Calculated isomers (isolated molecules, 298.15 K, from a machine-learned potential, ±0.009 eV):

**C8H14O2**

isomer: enthalpy above the lowest of these (eV)
- CC(C)(C)[C@H](O)/C=C\C=O: 0.087
- CC(C)(C)[C@H](O)/C=C/C=O: 0.000

**C6H8N4O2**

- NC/C(=N\O)c1cncnc1O: 0.001
- NC/C(=N/O)c1cncnc1O: 0.000